Geometry and vibrations (computed, isolated molecules, Å, at the energy minimum)

**FC(F)(F)[C@@H]1CN[C@H]2CCC[C@@H]2C1, C9H14F3N**

Frequencies (harmonic, cm-1): 59, 70, 97, 146, 176, 225, 272, 306, 315, 354, 415, 469, 480, 523, 562, 582, 586, 625, 712, 770, 798, 833, 888, 905, 916, 917, 962, 980, 1009, 1046, 1060, 1089, 1106, 1145, 1156, 1160, 1175, 1188, 1208, 1219, 1241, 1269, 1275, 1288, 1303, 1312, 1325, 1329, 1333, 1347, 1365, 1382, 1410, 1415, 1440, 1482, 1494, 1501, 1503, 1515, 1523, 2893, 2963, 3009, 3033, 3044, 3052, 3066, 3070, 3094, 3095, 3103, 3106, 3121, 3523
Zero-point energy: 6.244 eV
Entropy at 298.15 K (vibrations below 60 cm^-1 counted as 60): 440.2 J/(mol K)
Rotational constants (GHz): 1.838, 0.442, 0.390

27
C9H14F3N
H 0.926 -1.276 -2.475
H -2.419 -1.636 -0.956
H -0.123 1.231 -1.127
H -0.092 -1.642 -0.216
F -0.014 1.881 3.128
C -1.803 -0.766 -1.177
C 0.280 -0.398 -2.466
H 2.294 0.824 -1.025
H -1.740 -0.116 -3.266
H 1.114 1.927 0.800
C -0.581 -0.662 -0.273
C 1.537 0.914 0.860
H -1.268 0.845 1.091
C -1.208 -0.803 -2.610
H 0.612 0.271 -3.259
F -0.206 -0.101 3.950
F 1.744 0.781 3.709
C -0.757 -0.122 1.133
C 0.343 0.230 -1.085
C 0.632 0.063 1.753
H 2.529 0.988 1.301
H -2.430 0.118 -1.047
H -1.361 -0.787 1.751
H 1.101 -0.915 1.880
N 1.650 0.288 -0.456
C 0.538 0.658 3.134
H -1.298 -1.794 -3.051

**FC(F)(F)C1CNCNC1, C5H9F3N2**

Frequencies (harmonic, cm-1): 68, 116, 170, 246, 267, 312, 392, 397, 466, 470, 564, 572, 593, 712, 757, 788, 887, 898, 912, 979, 999, 1013, 1111, 1137, 1141, 1173, 1176, 1219, 1226, 1295, 1333, 1346, 1361, 1367, 1381, 1400, 1431, 1485, 1486, 1498, 1507, 1508, 3040, 3044, 3047, 3054, 3112, 3114, 3123, 3510, 3512
Zero-point energy: 4.198 eV
Entropy at 298.15 K (vibrations below 60 cm^-1 counted as 60): 385.4 J/(mol K)
Rotational constants (GHz): 2.564, 0.895, 0.778

19
C5H9F3N2
H 1.300 -0.421 1.911
F 1.841 0.500 -2.405
H 1.978 -0.976 -0.257
C -0.691 -0.807 1.747
C 0.557 0.616 -2.034
F 0.130 1.807 -2.478
H -1.440 1.643 -0.400
C 0.917 -0.867 -0.039
H -0.791 -0.879 2.827
C -1.072 0.657 -0.122
F -0.129 -0.320 -2.704
H -1.283 -1.605 1.295
H 0.390 -1.668 -0.562
H -1.681 -0.082 -0.648
H 0.991 1.287 -0.105
H -0.845 1.222 1.822
N -1.264 0.456 1.307
C 0.393 0.484 -0.544
N 0.699 -1.047 1.389

**FC(F)(F)[C@@H]1CNCOC1, C5H8F3NO**

Frequencies (harmonic, cm-1): 66, 116, 169, 260, 268, 314, 393, 414, 466, 473, 565, 573, 604, 716, 794, 893, 909, 926, 949, 1006, 1046, 1111, 1123, 1146, 1193, 1209, 1224, 1243, 1292, 1336, 1340, 1365, 1369, 1384, 1417, 1438, 1497, 1505, 1508, 1519, 3001, 3012, 3049, 3071, 3122, 3128, 3144, 3528
Zero-point energy: 3.855 eV
Entropy at 298.15 K (vibrations below 60 cm^-1 counted as 60): 383.4 J/(mol K)
Rotational constants (GHz): 2.603, 0.904, 0.786

18
C5H8F3NO
N -0.372 -1.723 -0.686
H -0.319 1.006 -1.273
H -0.462 -1.636 -1.690
C 1.205 0.486 0.143
C -1.033 -0.606 -0.025
H -2.052 -0.519 -0.395
H 1.088 -2.009 0.736
F -0.840 1.583 1.892
H -1.086 -0.829 1.043
C -0.865 1.829 0.574
F -2.145 2.040 0.240
O 1.736 -0.589 -0.603
H 1.509 -2.567 -0.906
C -0.263 0.705 -0.225
H 1.287 0.273 1.216
H 1.806 1.361 -0.086
F -0.212 2.982 0.379
C 1.017 -1.786 -0.334

**FC(F)(F)[C@@H]1COC[C@@H]1/N=C/c1ccccn1, C11H11F3N2O**

Frequencies (harmonic, cm-1): 22, 27, 43, 64, 94, 105, 144, 172, 226, 248, 271, 325, 329, 389, 413, 438, 478, 532, 538, 580, 620, 654, 680, 717, 755, 763, 790, 852, 886, 915, 918, 951, 978, 988, 1000, 1009, 1019, 1020, 1050, 1064, 1097, 1112, 1139, 1149, 1163, 1181, 1201, 1239, 1251, 1262, 1286, 1290, 1312, 1312, 1325, 1347, 1368, 1388, 1418, 1438, 1473, 1507, 1519, 1530, 1617, 1637, 1704, 3024, 3046, 3051, 3052, 3082, 3099, 3130, 3178, 3194, 3211, 3220
Zero-point energy: 5.803 eV
Entropy at 298.15 K (vibrations below 60 cm^-1 counted as 60): 512.5 J/(mol K)
Rotational constants (GHz): 0.838, 0.260, 0.233

28
C11H11F3N2O
H -1.549 0.837 1.141
H -2.322 0.374 -0.828
C 0.522 0.860 1.805
C 2.795 0.793 2.532
H 3.843 0.597 2.357
H 0.621 1.827 4.903
C -0.527 0.669 0.789
C -1.124 -2.388 -1.010
H 0.708 -1.087 -2.609
F -1.353 -3.550 -1.641
H -2.092 1.447 -2.920
C -0.295 -1.058 -3.039
C 1.863 0.597 1.527
F -1.969 -2.332 0.030
C -1.344 -1.232 -1.950
H -0.471 1.865 -2.317
C -1.148 1.044 -2.553
C -1.364 0.164 -1.313
N -0.250 0.329 -0.403
H 2.137 0.245 0.543
O -0.585 0.222 -3.576
H 3.045 1.409 4.586
C 2.355 1.245 3.772
N 0.085 1.292 2.994
H -0.375 -1.788 -3.839
C 0.997 1.478 3.951
H -2.315 -1.404 -2.416
F 0.112 -2.454 -0.516